# Dissociation curves of NC(=O)[C@@H]1CO1 and OC=O, O···H (calculated, isolated molecules, molecules kept rigid in the shapes that they have in contact, zero with the same shapes far apart, machine-learned potential, ±0.1 kcal/mol)

distance (Å): energy (kcal/mol)
1.25: -3.9
1.45: -15.8
1.65: -18.2
1.85: -16.9
2.05: -14.5
2.35: -10.8
2.65: -7.8
3.15: -4.6
3.65: -2.9
4.65: -1.3
5.65: -0.6
7.65: -0.2